**Geometry and vibrations of C#Cc1sc(CCO)cc1/C=C\c1cnc([C@H](O)OC)cn1, C16H16N2O3S, calculated (gas phase, Å, at the energy minimum)**

38
C16H16N2O3S
C 5.508 -1.550 -2.411
C 4.331 -1.596 -2.140
C 2.955 -1.652 -1.819
S 1.779 -2.111 -2.991
C 0.487 -1.928 -1.870
C -0.933 -2.131 -2.305
C -1.773 -0.871 -2.155
O -2.010 -0.665 -0.774
C 0.952 -1.534 -0.648
C 2.364 -1.345 -0.608
C 3.136 -0.883 0.547
C 2.731 0.000 1.476
C 1.473 0.758 1.451
C 0.965 1.314 0.268
N -0.218 1.910 0.216
C -0.893 1.997 1.367
C -2.290 2.545 1.242
O -2.668 3.085 2.475
O -3.193 1.552 0.797
C -3.385 0.471 1.711
C -0.346 1.552 2.564
N 0.832 0.926 2.612
H 6.541 -1.508 -2.650
H -1.399 -2.920 -1.713
H -0.956 -2.451 -3.348
H -2.718 -1.003 -2.690
H -1.244 -0.018 -2.591
H -2.314 0.238 -0.631
H 0.295 -1.380 0.193
H 4.125 -1.312 0.655
H 3.363 0.184 2.335
H 1.534 1.260 -0.650
H -2.305 3.289 0.446
H -3.518 3.514 2.357
H -2.471 -0.112 1.831
H -3.717 0.837 2.681
H -4.149 -0.160 1.270
H -0.870 1.698 3.497

Harmonic vibrations (cm^-1): 24, 38, 49, 68, 79, 85, 98, 104, 109, 139, 148, 161, 180, 197, 204, 247, 280, 285, 309, 323, 340, 375, 415, 419, 422, 446, 472, 480, 487, 505, 534, 542, 578, 592, 599, 634, 640, 673, 675, 686, 714, 768, 774, 795, 860, 879, 884, 885, 922, 952, 962, 969, 988, 993, 1050, 1053, 1087, 1100, 1130, 1138, 1163, 1184, 1186, 1192, 1207, 1220, 1225, 1254, 1260, 1268, 1289, 1321, 1328, 1376, 1379, 1398, 1406, 1435, 1447, 1457, 1476, 1477, 1488, 1499, 1519, 1523, 1527, 1569, 1581, 1621, 1673, 2156, 3005, 3041, 3043, 3056, 3086, 3096, 3120, 3161, 3164, 3185, 3186, 3202, 3232, 3461, 3760, 3837
Zero-point energy: 184.8 kcal/mol
Entropy at 298.15 K (vibrations below 60 cm^-1 counted as 60): 634.1 J/(mol K)
Rotational constants (GHz): 0.467, 0.174, 0.137